## Proton affinities (computed, gas phase, 298.15 K, ±0.6 kcal/mol)

### OCCCCCCl

ion formed	atom	proton affinity (kcal/mol)
[OH2+]CCCCCCl	O	198.1

### CC#CC1CC1S(C)(=O)=O

ion formed	atom	proton affinity (kcal/mol)
CC#CC1CC1S(C)(=O)=[OH+]	O	201.0

### CCNC(=O)c1ccccc1

ion formed	atom	proton affinity (kcal/mol)
CCNC(=[OH+])c1ccccc1	O	219.0

### O=C(COc1ccccc1)N=CC1CO1

ion formed	atom	proton affinity (kcal/mol)
O=C(COc1ccccc1)[NH+]=CC1CO1	N	217.0
[OH+]=C(COc1ccccc1)N=CC1CO1	O	209.9
O=C(C[OH+]c1ccccc1)N=CC1CO1	O	196.6

### COC(=O)C1CCC2CCCCCC2C1

ion formed	atom	proton affinity (kcal/mol)
COC(=[OH+])C1CCC2CCCCCC2C1	O	204.0

### O=C(C=CCO)c1ccccc1

ion formed	atom	proton affinity (kcal/mol)
OCC=CC(=[OH+])c1ccccc1	O	213.4

### COCNc1cccc(Cc2ccccc2)c1

ion formed	atom	proton affinity (kcal/mol)
COC[NH2+]c1cccc(Cc2ccccc2)c1	N	220.7

### CN(C)C1CCC(F)CC1c1ccccc1

ion formed	atom	proton affinity (kcal/mol)
C[NH+](C)C1CCC(F)CC1c1ccccc1	N	238.4

### NC(Cc1cccs1)c1ccco1

ion formed	atom	proton affinity (kcal/mol)
[NH3+]C(Cc1cccs1)c1ccco1	N	225.0

### OCC(CC(F)F)C1CC1

ion formed	atom	proton affinity (kcal/mol)
[OH2+]CC(CC(F)F)C1CC1	O	194.9